## Electron affinities of radicals, computed (isolated molecules, 298.15 K, ±0.02 eV)

{"radical": "[CH2]S(=O)(=O)C1COC(=O)C1CC(=O)O", "anion": "[CH2-]S(=O)(=O)C1COC(=O)C1CC(=O)O", "electron_affinity_ev": 2.966}
{"radical": "CS(=O)(=O)[C]1COC(=O)C1CC(=O)O", "anion": "CS(=O)(=O)[C-]1COC(=O)C1CC(=O)O", "electron_affinity_ev": 2.811}
{"radical": "CS(=O)(=O)C1COC(=O)[C]1CC(=O)O", "anion": "CS(=O)(=O)C1COC(=O)[C-]1CC(=O)O", "electron_affinity_ev": 3.069}
{"radical": "CS(=O)(=O)C1COC(=O)C1[CH]C(=O)O", "anion": "CS(=O)(=O)C1COC(=O)C1[CH-]C(=O)O", "electron_affinity_ev": 2.745}
{"radical": "CS(=O)(=O)C1COC(=O)C1CC([O])=O", "anion": "CS(=O)(=O)C1COC(=O)C1CC(=O)[O-]", "electron_affinity_ev": 4.243}
{"radical": "[CH2]C(=O)Nc1cccc(NCF)c1", "anion": "[CH2-]C(=O)Nc1cccc(NCF)c1", "electron_affinity_ev": 1.996}
{"radical": "CC(=O)[N]c1cccc(NCF)c1", "anion": "CC(=O)[N-]c1cccc(NCF)c1", "electron_affinity_ev": 2.738}
{"radical": "CC(=O)Nc1cccc([N]CF)c1", "anion": "CC(=O)Nc1cccc([N-]CF)c1", "electron_affinity_ev": 2.336}
{"radical": "CS[CH]C(=O)Cc1ccccc1", "anion": "CS[CH-]C(=O)Cc1ccccc1", "electron_affinity_ev": 2.025}
{"radical": "CSCC(=O)[CH]c1ccccc1", "anion": "CSCC(=O)[CH-]c1ccccc1", "electron_affinity_ev": 2.229}
{"radical": "COc1ccnc(C[NH])c1", "anion": "COc1ccnc(C[NH-])c1", "electron_affinity_ev": 1.080}
{"radical": "[CH2]C(=O)CC(C)CC(F)(F)F", "anion": "[CH2-]C(=O)CC(C)CC(F)(F)F", "electron_affinity_ev": 2.185}
{"radical": "CC(=O)[CH]C(C)CC(F)(F)F", "anion": "CC(=O)[CH-]C(C)CC(F)(F)F", "electron_affinity_ev": 2.144}
{"radical": "CN(C)COC(=O)[C](O)Br", "anion": "CN(C)COC(=O)[C-](O)Br", "electron_affinity_ev": 1.645}
{"radical": "N#C[C]1CNCSC1", "anion": "N#C[C-]1CNCSC1", "electron_affinity_ev": 1.840}
{"radical": "O=C[C]1COC(=O)C1c1ccc(C(F)(F)F)cc1", "anion": "O=C[C-]1COC(=O)C1c1ccc(C(F)(F)F)cc1", "electron_affinity_ev": 2.812}
{"radical": "O=CC1COC(=O)[C]1c1ccc(C(F)(F)F)cc1", "anion": "O=CC1COC(=O)[C-]1c1ccc(C(F)(F)F)cc1", "electron_affinity_ev": 2.864}
{"radical": "COc1cc([NH])cc(P(C)C)c1", "anion": "COc1cc([NH-])cc(P(C)C)c1", "electron_affinity_ev": 1.838}
{"radical": "CN(C)C[N]C(=O)C(N)S(C)(=O)=O", "anion": "CN(C)C[N-]C(=O)C(N)S(C)(=O)=O", "electron_affinity_ev": 3.409}
{"radical": "CN(C)CNC(=O)[C](N)S(C)(=O)=O", "anion": "CN(C)CNC(=O)[C-](N)S(C)(=O)=O", "electron_affinity_ev": 2.224}
{"radical": "[CH2]S(=O)(=O)C(N)C(=O)NCN(C)C", "anion": "[CH2-]S(=O)(=O)C(N)C(=O)NCN(C)C", "electron_affinity_ev": 2.714}